Bond strengths of O=CCC(=O)[SiH3], computed (gas phase, 298.15 K, ±0.4 kcal/mol)

| bond | radicals formed | bond dissociation enthalpy (kcal/mol) |
| --- | --- | --- |
| C-H | O=[C]CC(=O)[SiH3] + [H] | 89.4 |
| Si-H | O=CCC(=O)[SiH2] + [H] | 89.4 |
| C-H | O=C[CH]C(=O)[SiH3] + [H] | 88.6 |
| C-C | [CH]=O + [CH2]C(=O)[SiH3] | 75.3 |
| C-Si | O=[C]CC=O + [SiH3] | 71.7 |
| C-C | [CH2]C=O + O=[C][SiH3] | 66.9 |